Calculated effects of one substituent (isolated molecules, 298.15 K, ±0.03 eV):

**Bond dissociation enthalpy**

{"substituent": "phenoxy", "molecule": "FC(F)(F)OC=C=CCOc1ccccc1", "product": "[CH]=C=COC(F)(F)F + [CH2]Oc1ccccc1", "bond_dissociation_enthalpy_ev": 3.270}
{"substituent": "tert-butyl", "molecule": "CC(C)(C)CC=C=COC(F)(F)F", "product": "[CH2]C(C)(C)C + [CH]=C=COC(F)(F)F", "bond_dissociation_enthalpy_ev": 3.459}
{"substituent": "cyanomethyl", "molecule": "N#CCCC=C=COC(F)(F)F", "product": "[CH2]CC#N + [CH]=C=COC(F)(F)F", "bond_dissociation_enthalpy_ev": 3.484}
{"substituent": "acetamido", "molecule": "CC(=O)NCC=C=COC(F)(F)F", "product": "[CH2]NC(C)=O + [CH]=C=COC(F)(F)F", "bond_dissociation_enthalpy_ev": 3.165}
{"substituent": "H", "molecule": "CC=C=COC(F)(F)F", "product": "[CH3] + [CH]=C=COC(F)(F)F", "bond_dissociation_enthalpy_ev": 3.441}
{"substituent": "4-methylphenyl", "molecule": "Cc1ccc(CC=C=COC(F)(F)F)cc1", "product": "[CH2]c1ccc(C)cc1 + [CH]=C=COC(F)(F)F", "bond_dissociation_enthalpy_ev": 2.893}

{"substituent": "cyano", "molecule": "C#CCC(N)C#N", "product": "C#C[CH2] + N#C[CH]N", "bond_dissociation_enthalpy_ev": 2.719}
{"substituent": "carboxymethyl", "molecule": "C#CCC(N)CC(=O)O", "product": "C#C[CH2] + N[CH]CC(=O)O", "bond_dissociation_enthalpy_ev": 3.149}
{"substituent": "hydroxymethyl", "molecule": "C#CCC(N)CO", "product": "C#C[CH2] + N[CH]CO", "bond_dissociation_enthalpy_ev": 3.219}
{"substituent": "benzyl", "molecule": "C#CCC(N)Cc1ccccc1", "product": "C#C[CH2] + N[CH]Cc1ccccc1", "bond_dissociation_enthalpy_ev": 3.183}
{"substituent": "mercapto", "molecule": "C#CCC(N)S", "product": "C#C[CH2] + N[CH]S", "bond_dissociation_enthalpy_ev": 3.067}
{"substituent": "methoxycarbonyl", "molecule": "C#CCC(N)C(=O)OC", "product": "C#C[CH2] + COC(=O)[CH]N", "bond_dissociation_enthalpy_ev": 2.609}
{"substituent": "silyl", "molecule": "C#CCC(N)[SiH3]", "product": "C#C[CH2] + N[CH][SiH3]", "bond_dissociation_enthalpy_ev": 2.833}
{"substituent": "fluoro", "molecule": "C#CCC(N)F", "product": "C#C[CH2] + N[CH]F", "bond_dissociation_enthalpy_ev": 3.498}
{"substituent": "H", "molecule": "C#CCCN", "product": "C#C[CH2] + [CH2]N", "bond_dissociation_enthalpy_ev": 3.131}
{"substituent": "formyl", "molecule": "C#CCC(N)C=O", "product": "C#C[CH2] + N[CH]C=O", "bond_dissociation_enthalpy_ev": 2.339}
{"substituent": "propargyl", "molecule": "C#CCC(N)CC#C", "product": "C#C[CH2] + C#CC[CH]N", "bond_dissociation_enthalpy_ev": 3.183}
{"substituent": "4-(trifluoromethyl)phenyl", "molecule": "C#CCC(N)c1ccc(C(F)(F)F)cc1", "product": "C#C[CH2] + N[CH]c1ccc(C(F)(F)F)cc1", "bond_dissociation_enthalpy_ev": 2.623}
{"substituent": "methoxymethyl", "molecule": "C#CCC(N)COC", "product": "C#C[CH2] + COC[CH]N", "bond_dissociation_enthalpy_ev": 3.157}
{"substituent": "methoxy", "molecule": "C#CCC(N)OC", "product": "C#C[CH2] + CO[CH]N", "bond_dissociation_enthalpy_ev": 3.268}
{"substituent": "2-hydroxyethyl", "molecule": "C#CCC(N)CCO", "product": "C#C[CH2] + N[CH]CCO", "bond_dissociation_enthalpy_ev": 3.205}

**Hydration of the carbonyl group with O**

{"substituent": "aminomethyl", "molecule": "CC(=O)OCC(=O)c1cccc(CN)c1", "product": "CC(=O)OCC(O)(O)c1cccc(CN)c1", "reaction_enthalpy_ev": -0.250}
{"substituent": "vinyl", "molecule": "C=Cc1cccc(C(=O)COC(C)=O)c1", "product": "C=Cc1cccc(C(O)(O)COC(C)=O)c1", "reaction_enthalpy_ev": -0.263}
{"substituent": "cyano", "molecule": "CC(=O)OCC(=O)c1cccc(C#N)c1", "product": "CC(=O)OCC(O)(O)c1cccc(C#N)c1", "reaction_enthalpy_ev": -0.307}
{"substituent": "isopropyl", "molecule": "CC(=O)OCC(=O)c1cccc(C(C)C)c1", "product": "CC(=O)OCC(O)(O)c1cccc(C(C)C)c1", "reaction_enthalpy_ev": -0.243}
{"substituent": "ethyl", "molecule": "CCc1cccc(C(=O)COC(C)=O)c1", "product": "CCc1cccc(C(O)(O)COC(C)=O)c1", "reaction_enthalpy_ev": -0.246}
{"substituent": "hydroxymethyl", "molecule": "CC(=O)OCC(=O)c1cccc(CO)c1", "product": "CC(=O)OCC(O)(O)c1cccc(CO)c1", "reaction_enthalpy_ev": -0.251}
{"substituent": "nitro", "molecule": "CC(=O)OCC(=O)c1cccc([N+](=O)[O-])c1", "product": "CC(=O)OCC(O)(O)c1cccc([N+](=O)[O-])c1", "reaction_enthalpy_ev": -0.310}
{"substituent": "carbamoyl", "molecule": "CC(=O)OCC(=O)c1cccc(C(N)=O)c1", "product": "CC(=O)OCC(O)(O)c1cccc(C(N)=O)c1", "reaction_enthalpy_ev": -0.263}
{"substituent": "amino", "molecule": "CC(=O)OCC(=O)c1cccc(N)c1", "product": "CC(=O)OCC(O)(O)c1cccc(N)c1", "reaction_enthalpy_ev": -0.220}
{"substituent": "bromo", "molecule": "CC(=O)OCC(=O)c1cccc(Br)c1", "product": "CC(=O)OCC(O)(O)c1cccc(Br)c1", "reaction_enthalpy_ev": -0.291}
{"substituent": "methylthio", "molecule": "CSc1cccc(C(=O)COC(C)=O)c1", "product": "CSc1cccc(C(O)(O)COC(C)=O)c1", "reaction_enthalpy_ev": -0.248}
{"substituent": "acetoxy", "molecule": "CC(=O)OCC(=O)c1cccc(OC(C)=O)c1", "product": "CC(=O)OCC(O)(O)c1cccc(OC(C)=O)c1", "reaction_enthalpy_ev": -0.231}
{"substituent": "dimethylamino", "molecule": "CC(=O)OCC(=O)c1cccc(N(C)C)c1", "product": "CC(=O)OCC(O)(O)c1cccc(N(C)C)c1", "reaction_enthalpy_ev": -0.213}
{"substituent": "carboxy", "molecule": "CC(=O)OCC(=O)c1cccc(C(=O)O)c1", "product": "CC(=O)OCC(O)(O)c1cccc(C(=O)O)c1", "reaction_enthalpy_ev": -0.276}
{"substituent": "methyl", "molecule": "CC(=O)OCC(=O)c1cccc(C)c1", "product": "CC(=O)OCC(O)(O)c1cccc(C)c1", "reaction_enthalpy_ev": -0.225}
{"substituent": "mercapto", "molecule": "CC(=O)OCC(=O)c1cccc(S)c1", "product": "CC(=O)OCC(O)(O)c1cccc(S)c1", "reaction_enthalpy_ev": -0.263}
{"substituent": "methylsulfonyl", "molecule": "CC(=O)OCC(=O)c1cccc(S(C)(=O)=O)c1", "product": "CC(=O)OCC(O)(O)c1cccc(S(C)(=O)=O)c1", "reaction_enthalpy_ev": -0.240}
{"substituent": "hydroxy", "molecule": "CC(=O)OCC(=O)c1cccc(O)c1", "product": "CC(=O)OCC(O)(O)c1cccc(O)c1", "reaction_enthalpy_ev": -0.230}
{"substituent": "trifluoromethyl", "molecule": "CC(=O)OCC(=O)c1cccc(C(F)(F)F)c1", "product": "CC(=O)OCC(O)(O)c1cccc(C(F)(F)F)c1", "reaction_enthalpy_ev": -0.299}
{"substituent": "cyclopropyl", "molecule": "CC(=O)OCC(=O)c1cccc(C2CC2)c1", "product": "CC(=O)OCC(O)(O)c1cccc(C2CC2)c1", "reaction_enthalpy_ev": -0.204}
{"substituent": "methoxy", "molecule": "COc1cccc(C(=O)COC(C)=O)c1", "product": "COc1cccc(C(O)(O)COC(C)=O)c1", "reaction_enthalpy_ev": -0.231}
{"substituent": "fluoro", "molecule": "CC(=O)OCC(=O)c1cccc(F)c1", "product": "CC(=O)OCC(O)(O)c1cccc(F)c1", "reaction_enthalpy_ev": -0.280}
{"substituent": "acetamido", "molecule": "CC(=O)Nc1cccc(C(=O)COC(C)=O)c1", "product": "CC(=O)Nc1cccc(C(O)(O)COC(C)=O)c1", "reaction_enthalpy_ev": -0.190}
{"substituent": "chloro", "molecule": "CC(=O)OCC(=O)c1cccc(Cl)c1", "product": "CC(=O)OCC(O)(O)c1cccc(Cl)c1", "reaction_enthalpy_ev": -0.289}
{"substituent": "H", "molecule": "CC(=O)OCC(=O)c1ccccc1", "product": "CC(=O)OCC(O)(O)c1ccccc1", "reaction_enthalpy_ev": -0.253}
{"substituent": "methoxycarbonyl", "molecule": "COC(=O)c1cccc(C(=O)COC(C)=O)c1", "product": "COC(=O)c1cccc(C(O)(O)COC(C)=O)c1", "reaction_enthalpy_ev": -0.261}
{"substituent": "ethynyl", "molecule": "C#Cc1cccc(C(=O)COC(C)=O)c1", "product": "C#Cc1cccc(C(O)(O)COC(C)=O)c1", "reaction_enthalpy_ev": -0.270}
{"substituent": "tert-butyl", "molecule": "CC(=O)OCC(=O)c1cccc(C(C)(C)C)c1", "product": "CC(=O)OCC(O)(O)c1cccc(C(C)(C)C)c1", "reaction_enthalpy_ev": -0.225}